# Reaction enthalpies from bond strengths (computed, isolated molecules, 298.15 K, bond dissociation enthalpies in kcal/mol, ±0.6 kcal/mol)

CC(=O)OCC#CCC(C)(C)C + ClCl (chlorine) -> CC(C)(C)CC#CCOC(=O)CCl + Cl (hydrogen chloride): ΔH -23.0 kcal/mol
  broken: C-H in CC(=O)OCC#CCC(C)(C)C 98.6, Cl-Cl in ClCl (chlorine) 57.8
  formed: C-Cl in CC(C)(C)CC#CCOC(=O)CCl 76.4, H-Cl in Cl (hydrogen chloride) 103.0